## Conformers (calculated, isolated molecules, atoms numbered as in the SMILES, hydrogens last, ±0.1 kcal/mol)

### C(=N\c1ccncc1)/OCCc1cncc2ncnnc12

conformer,shape,ΔE (kcal/mol)
1,C1-N2-C3-C4 -136°; N2-C1-O9-C10 4°; C1-O9-C10-C11 94°; O9-C10-C11-C12 -63°; C10-C11-C12-C13 104°,0.00
2,C1-N2-C3-C4 50°; N2-C1-O9-C10 7°; C1-O9-C10-C11 76°; O9-C10-C11-C12 58°; C10-C11-C12-C13 90°,0.77
3,C1-N2-C3-C4 108°; N2-C1-O9-C10 -5°; C1-O9-C10-C11 99°; O9-C10-C11-C12 -68°; C10-C11-C12-C13 108°,1.35
4,C1-N2-C3-C4 -133°; N2-C1-O9-C10 2°; C1-O9-C10-C11 74°; O9-C10-C11-C12 48°; C10-C11-C12-C13 -108°,1.80
5,C1-N2-C3-C4 -132°; N2-C1-O9-C10 2°; C1-O9-C10-C11 -79°; O9-C10-C11-C12 -53°; C10-C11-C12-C13 108°,2.07

### C=C([C@@H]1CO1)[C@@H]1CO1

conformer,shape,ΔE (kcal/mol)
1,C1-C2-C3-C4 -40°; C1-C2-C6-C7 71°,0.00
2,C1-C2-C3-C4 -39°; C1-C2-C6-C7 -39°,1.39

### C=C([C@@H]1CO1)[C@H]1CO1

conformer,shape,ΔE (kcal/mol)
1,C1-C2-C3-C4 70°; C1-C2-C6-C7 -70°,0.00
2,C1-C2-C3-C4 72°; C1-C2-C6-C7 44°,0.79

### NC(=O)c1noc(S(=O)(=O)C/N=N/c2cnccn2)n1

conformer,shape,ΔE (kcal/mol)
1,H21-N1-C2-O3 -177°; N1-C2-C4-N5 -172°; O6-C7-S8-O9 70°; C7-S8-C11-N12 -66°; S8-C11-N12-N13 125°,0.00
2,H21-N1-C2-O3 0°; N1-C2-C4-N5 -2°; O6-C7-S8-O9 116°; C7-S8-C11-N12 60°; S8-C11-N12-N13 121°,0.87
3,H21-N1-C2-O3 4°; N1-C2-C4-N5 10°; O6-C7-S8-O9 50°; C7-S8-C11-N12 -59°; S8-C11-N12-N13 129°,1.13
4,H21-N1-C2-O3 179°; N1-C2-C4-N5 6°; O6-C7-S8-O9 28°; C7-S8-C11-N12 -47°; S8-C11-N12-N13 144°,1.54
5,H21-N1-C2-O3 179°; N1-C2-C4-N5 5°; O6-C7-S8-O9 37°; C7-S8-C11-N12 -55°; S8-C11-N12-N13 144°,1.89

### C[C@@H](C[N+](=O)[O-])[C@]1(F)CCNC1

conformer,shape,ΔE (kcal/mol)
1,C1-C2-C3-N4 -62°; C2-C3-N4-O5 118°; C1-C2-C7-F8 -65°,0.00
2,C1-C2-C3-N4 -163°; C2-C3-N4-O5 -129°; C1-C2-C7-F8 -63°,0.42
3,C1-C2-C3-N4 -59°; C2-C3-N4-O5 -62°; C1-C2-C7-F8 -61°,0.85
4,C1-C2-C3-N4 -162°; C2-C3-N4-O5 47°; C1-C2-C7-F8 -59°,1.15
5,C1-C2-C3-N4 -60°; C2-C3-N4-O5 114°; C1-C2-C7-F8 176°,1.67

### CC(=O)C/C=C(/O)C[Si](C)(C)C

conformer,shape,ΔE (kcal/mol)
1,C1-C2-C4-C5 72°; C2-C4-C5-C6 75°; C5-C6-O7-H19 -3°; C5-C6-C8-Si9 -112°; C6-C8-Si9-C10 156°,0.00
2,C1-C2-C4-C5 69°; C2-C4-C5-C6 77°; C5-C6-O7-H19 0°; C5-C6-C8-Si9 98°; C6-C8-Si9-C10 176°,1.08
3,C1-C2-C4-C5 78°; C2-C4-C5-C6 -108°; C5-C6-O7-H19 0°; C5-C6-C8-Si9 -94°; C6-C8-Si9-C10 65°,1.15